Relaxed molecules: computed positions (Å); atoms in the order of the SMILES, hydrogens last

**CC(=O)C[C@H]1CC[C@H]1c1ccncc1**

Angles: C1–C2–O3 122°, C1–C2–C4 116°, O3–C2–C4 122°, C2–C4–C5 113°, C4–C5–C6 119°, C4–C5–C8 119°, C6–C5–C8 89°, C5–C6–C7 89°, C6–C7–C8 90°, C5–C8–C7 88°, C5–C8–C9 114°, C7–C8–C9 116°, C8–C9–C10 120°, C8–C9–C14 124°, C10–C9–C14 116°, C9–C10–C11 120°, C10–C11–N12 124°, C11–N12–C13 116°, N12–C13–C14 124°, C9–C14–C13 120°

atom x y z
C1 2.596 -0.408 -1.901
C2 1.819 -1.095 -0.810
O3 1.378 -2.217 -0.943
C4 1.599 -0.302 0.460
C5 0.540 -0.896 1.355
C6 0.105 -0.108 2.610
C7 -1.351 -0.536 2.328
C8 -0.954 -0.895 0.875
C9 -1.246 0.139 -0.170
C10 -1.257 -0.224 -1.519
C11 -1.454 0.748 -2.491
N12 -1.637 2.045 -2.223
C13 -1.637 2.387 -0.932
C14 -1.452 1.488 0.112
H15 3.495 0.058 -1.500
H16 2.851 -1.116 -2.682
H17 1.977 0.388 -2.319
H18 2.559 -0.255 0.986
H19 1.357 0.730 0.189
H20 0.809 -1.919 1.616
H21 0.248 0.964 2.472
H22 0.543 -0.401 3.561
H23 -1.621 -1.430 2.885
H24 -2.135 0.207 2.460
H25 -1.296 -1.862 0.515
H26 -1.106 -1.255 -1.806
H27 -1.466 0.474 -3.538
H28 -1.794 3.437 -0.720
H29 -1.470 1.853 1.130

**CSCC(=O)C(=O)CO**

Angles: C1–S2–C3 99°, S2–C3–C4 105°, C3–C4–O5 124°, C3–C4–C6 116°, O5–C4–C6 119°, C4–C6–O7 121°, C4–C6–C8 117°, O7–C6–C8 122°, C6–C8–O9 111°

atom x y z
C1 1.440 1.365 -1.952
S2 1.841 -0.201 -1.159
C3 0.241 -1.033 -1.342
C4 -0.663 -0.338 -0.376
O5 -1.420 0.561 -0.675
C6 -0.543 -0.759 1.090
O7 -0.063 -1.827 1.395
C8 -1.090 0.187 2.123
O9 -0.950 -0.335 3.413
H10 1.207 1.212 -3.003
H11 2.326 1.989 -1.865
H12 0.605 1.855 -1.456
H13 -0.130 -0.944 -2.360
H14 0.398 -2.071 -1.062
H15 -0.558 1.139 2.020
H16 -2.138 0.386 1.889
H17 -0.504 -1.186 3.318